Computed effects of one substituent (isolated molecules)

Length of the C-C bond:

substituent	molecule	length of the C-C bond (Å)
isopropyl	CC(C)COC(=O)COP(=O)(O)O	1.514
trifluoromethyl	O=C(COP(=O)(O)O)OCC(F)(F)F	1.510
methylthio	CSCOC(=O)COP(=O)(O)O	1.513
H	COC(=O)COP(=O)(O)O	1.512
cyclopropyl	O=C(COP(=O)(O)O)OCC1CC1	1.513

substituent	molecule	length of the C-C bond (Å)
2-oxopropyl	CC(=O)CC#CCCN	1.460
propargyl	C#CCC#CCCN	1.461
methyl	CC#CCCN	1.462
H	C#CCCN	1.461
acetamido	CC(=O)NC#CCCN	1.463

Length of the C=O bond:

substituent	molecule	length of the C=O bond (Å)
amino	NCNC(=O)NCC(=O)O	1.221
phenyl	O=C(O)CNC(=O)NCc1ccccc1	1.234
methylsulfonyl	CS(=O)(=O)CNC(=O)NCC(=O)O	1.219
dimethylamino	CN(C)CNC(=O)NCC(=O)O	1.234
bromo	O=C(O)CNC(=O)NCBr	1.216